**Electron affinities of radicals, calculated (isolated molecules, 298.15 K, from a machine-learned potential, ±0.5 kcal/mol)**

radical	anion	electron affinity (kcal/mol)
COC(=O)OCB([O])O	COC(=O)OCB([O-])O	75.8
COC(=O)O[CH]C(C)=O	COC(=O)O[CH-]C(C)=O	43.6
[CH2]C(=O)COC(=O)OC	[CH2-]C(=O)COC(=O)OC	49.4
COC(=O)OCCC[O]	COC(=O)OCCC[O-]	49.0